## Conformers (computed, isolated molecules, atoms numbered as in the SMILES, hydrogens last, ±0.4 kJ/mol)

### CC(=O)[C@H]1C[C@H](NC(=O)c2ccccc2)CO1

conformer	shape	relative energy (kJ/mol)
1	C1-C2-C4-C5 -148°; C5-C6-N7-C8 172°; C6-N7-C8-O9 -5°; N7-C8-C10-C11 22°	0.0
2	C1-C2-C4-C5 -96°; C5-C6-N7-C8 171°; C6-N7-C8-O9 -5°; N7-C8-C10-C11 -160°	0.2
3	C1-C2-C4-C5 -96°; C5-C6-N7-C8 172°; C6-N7-C8-O9 3°; N7-C8-C10-C11 -24°	0.2
4	C1-C2-C4-C5 -139°; C5-C6-N7-C8 173°; C6-N7-C8-O9 6°; N7-C8-C10-C11 159°	3.1
5	C1-C2-C4-C5 -152°; C5-C6-N7-C8 -53°; C6-N7-C8-O9 -2°; N7-C8-C10-C11 -159°	3.4

### CC(=O)[C@H]1C[C@@H](NC(=O)c2ccccc2)CO1

conformer	shape	relative energy (kJ/mol)
1	C1-C2-C4-C5 178°; C5-C6-N7-C8 -174°; C6-N7-C8-O9 2°; N7-C8-C10-C11 -164°; hydrogen bond N7-H···O3 2.11 Å	0.0
2	C1-C2-C4-C5 -136°; C5-C6-N7-C8 -79°; C6-N7-C8-O9 2°; N7-C8-C10-C11 -27°	12.1
3	C1-C2-C4-C5 -99°; C5-C6-N7-C8 -169°; C6-N7-C8-O9 2°; N7-C8-C10-C11 -22°	17.0
4	C1-C2-C4-C5 -93°; C5-C6-N7-C8 -79°; C6-N7-C8-O9 -4°; N7-C8-C10-C11 -157°	18.0

### CC(=O)[C@@H]1C[C@](NN)(C(N)=O)C1

conformer	shape	relative energy (kJ/mol)
1	C1-C2-C4-C5 -159°; C5-C6-N7-N8 -69°; C6-N7-N8-H20 159°; C5-C6-C9-N10 -36°; C6-C9-N10-H22 -3°; hydrogen bond N10-H···O3 2.00 Å	0.0
2	C1-C2-C4-C5 -131°; C5-C6-N7-N8 -68°; C6-N7-N8-H20 160°; C5-C6-C9-N10 -42°; C6-C9-N10-H22 -174°; hydrogen bond N10-H···O3 2.01 Å	0.8
3	C1-C2-C4-C5 -98°; C5-C6-N7-N8 173°; C6-N7-N8-H20 -78°; C5-C6-C9-N10 -67°; C6-C9-N10-H22 174°; hydrogen bond N10-H···O3 2.00 Å	7.3
4	C1-C2-C4-C5 -90°; C5-C6-N7-N8 38°; C6-N7-N8-H20 145°; C5-C6-C9-N10 -78°; C6-C9-N10-H22 10°; hydrogen bond N10-H···O3 1.98 Å	10.3

### CC(=O)[C@H]1C[C@H](O)C[C@H]1B(O)O

conformer	shape	relative energy (kJ/mol)
1	C1-C2-C4-C5 77°; C5-C6-O7-H20 -63°; C8-C9-B10-O11 -13°; C9-B10-O11-H24 11°; C9-B10-O12-H25 179°	0.0
2	C1-C2-C4-C5 160°; C5-C6-O7-H20 63°; C8-C9-B10-O11 -159°; C9-B10-O11-H24 -176°; C9-B10-O12-H25 0°	11.5
3	C1-C2-C4-C5 69°; C5-C6-O7-H20 66°; C8-C9-B10-O11 -119°; C9-B10-O11-H24 179°; C9-B10-O12-H25 179°	11.6
4	C1-C2-C4-C5 60°; C5-C6-O7-H20 -69°; C8-C9-B10-O11 179°; C9-B10-O11-H24 -179°; C9-B10-O12-H25 -179°	14.7
5	C1-C2-C4-C5 -41°; C5-C6-O7-H20 -178°; C8-C9-B10-O11 -149°; C9-B10-O11-H24 -174°; C9-B10-O12-H25 176°	26.8